## Computed reaction thermochemistry (isolated molecules, 298.15 K, ±0.6 kcal/mol)

reaction: heat of reaction (kcal/mol)
CC(CCCN)C(=O)O + methane (C) ⇌ propionic acid (CCC(=O)O) + CCCCN: 3.5
CC(CCCN)C(=O)O ⇌ CCCCCN + carbon dioxide (O=C=O): -5.5
CC(CCCN)C(=O)O + methane (C) ⇌ CCC(C)C(=O)O + ethylamine (CCN): 2.5
CC(CCCN)C(=O)O + chlorine (ClCl) ⇌ CC(C(=O)O)C(Cl)CCN + hydrogen chloride (Cl): -30.2
CC(CCCN)C(=O)O + methanol (CO) ⇌ COC(=O)C(C)CCCN + water (O): -5.1
CC(CCCN)C(=O)O + chlorine (ClCl) ⇌ CC(CC(Cl)CN)C(=O)O + hydrogen chloride (Cl): -33.0